Snake of single atoms of H, O and Si, Si4H4O3, calculated:

Start (Å):
Si 0.73 1.12 0.03
H 1.76 1.70 0.00
H 2.59 1.00 0.03
Si 3.37 -0.20 0.01
H 4.17 -1.16 -0.01
O 5.11 -1.72 -0.04
H 6.10 -0.75 0.04
O 6.77 0.42 -0.03
Si 7.37 1.51 0.01
Si 8.63 1.55 -0.01
O 9.37 0.56 -0.00

Relaxed: Si3H2O, H2O (water) and SiO (silicon monoxide)
Energy released: 4691 kJ/mol, ±2%

Relaxed positions (Å):
Si 2.13 2.46 0.26
H 3.71 2.72 0.03
H 2.68 1.64 1.53
Si 2.67 0.07 0.67
H 6.89 -1.76 -0.21
O 6.74 -1.04 0.41
H 5.82 -0.74 0.28
O 4.24 0.15 0.03
Si 3.88 1.35 -1.11
Si 8.43 0.18 -0.47
O 8.80 -0.99 -1.38